# Geometry, calculated (isolated molecules, Å, at the energy minimum)

## CC(=O)NC/N=C/[C@@H]1CO1, C6H10N2O2

20
CC(=O)NC/N=C/[C@@H]1CO1 C6H10N2O2
H -3.6334 -1.3608 1.0185
C -0.6334 0.6770 -1.5768
H 2.1605 0.9522 2.2858
N 0.7219 0.2490 -1.2535
O -1.5927 0.3350 0.9679
H -2.1781 -2.3445 1.0940
O 3.4077 1.5682 0.6826
C 1.2727 0.8686 -0.2922
H 0.7886 1.6911 0.2419
C -2.7629 -1.6860 0.4551
C 2.9273 0.5991 1.6077
H -0.7041 0.8194 -2.6524
C 2.6153 0.4854 0.1797
N -1.5826 -0.3360 -1.1902
H 3.1455 -0.2370 -0.4267
H -0.9051 1.6020 -1.0643
H 3.6830 -0.0508 2.0281
H -1.7176 -1.1203 -1.8021
C -1.9273 -0.4762 0.1231
H -3.0853 -2.2355 -0.4263

Rotational constants (GHz): 2.744, 0.638, 0.564

## CC(=O)NC/N=C\[C@@H]1CO1, C6H10N2O2

20
CC(=O)NC/N=C\[C@@H]1CO1 C6H10N2O2
C 0.5367 -1.5968 0.4477
C 1.7762 0.4135 0.4999
C 0.7950 2.5816 1.3200
N -0.4247 -1.7201 -0.6210
C -1.3179 -0.7127 -0.8448
H 1.2480 3.0597 0.4604
H -0.1869 -2.3146 -1.3951
H -0.0883 3.0550 1.7260
H -3.0848 -0.4015 -1.9784
H 2.6166 1.0041 0.1360
O 1.7153 2.0730 2.2799
C 0.9533 1.1376 1.4980
H 0.1823 0.6158 2.0417
H 0.9345 -2.5855 0.6622
H -1.5872 -0.1902 -2.8828
H -2.1562 -1.8235 -2.5092
N 1.6506 -0.7582 0.0215
C -2.0893 -0.8040 -2.1357
H 0.0045 -1.2291 1.3219
O -1.4778 0.1960 -0.0482

Rotational constants (GHz): 2.469, 0.798, 0.661